**Calculated bond strengths of CCc1ccc(S)nc1 (gas phase, 298.15 K, ±0.5 kcal/mol)**

bond	radicals formed	bond dissociation enthalpy (kcal/mol)
C-C	[CH3] + [CH2]c1ccc(S)nc1	77.2
C-C	[CH2]C + Sc1cc[c]cn1	103.7
C-S	CCc1cc[c]nc1 + [SH]	85.0
C-H	[CH2]Cc1ccc(S)nc1 + [H]	101.6
C-H	C[CH]c1ccc(S)nc1 + [H]	86.9
C-H	CCc1[c]cc(S)nc1 + [H]	111.9
C-H	CCc1c[c]c(S)nc1 + [H]	113.3
S-H	CCc1ccc([S])nc1 + [H]	85.3
C-H	CCc1[c]nc(S)cc1 + [H]	107.5